Reaction enthalpies from bond strengths (computed, gas phase, 298.15 K, bond dissociation enthalpies in kJ/mol, ±2 kJ/mol):

Cc1cccc(O)c1 + BrBr -> Cc1cc(O)cc(Br)c1 + Br
Broken: C-H in Cc1cccc(O)c1 470.8, Br-Br in BrBr 192.5
Formed: C-Br in Cc1cc(O)cc(Br)c1 343.0, H-Br in Br 364.7
ΔH = 663.3 - 707.7 = -44.4 kJ/mol